Enthalpies of isomers, computed (isolated molecules, 298.15 K)

**C7H15N3O (±2 kJ/mol)**

isomer: relative enthalpy (kJ/mol)
- NCC1CCN(C(N)=O)CC1: 0
- CC(=O)N[C@H]1CCC[C@@H](N)N1: 7
- NC[C@H]1CCC[C@H](C(N)=O)N1: 11
- NCN1CCC(C(N)=O)CC1: 36
- NCCNC(=O)NCC1CC1: 107
- C/N=C(\CNC(C)=O)N(C)C: 107
- CC(=O)NC1CCN(N)CC1: 109
- C=CCNC(=O)NCN(C)C: 113
- CC(=O)NN1CCC(N)CC1: 116
- CN(C)CN(C)/C=C/C(N)=O: 122
- CC(=O)NC/C=N/CN(C)C: 124
- CC(=O)NC/N=C/CN(C)C: 132

**C6H7F2NO (±0.8 kJ/mol)**

- N#CC[C@H](O)/C=C/C(F)F: 0
- N#CC[C@H](O)/C=C\C(F)F: 9

**C6H6O (±0.7 kJ/mol)**

- C#C/C=C\[C@H]1CO1: 0
- C#C/C=C/[C@H]1CO1: 2

**C8H18BBrO3Si (±1 kJ/mol)**

- C[Si](C)(C)[C@]1(B(O)O)COCC[C@@H]1Br: 0
- C[Si](C)(C)[C@]1(B(O)O)COCC[C@H]1Br: 5